**Computed enthalpies of homolysis of CC(=O)OC(=O)Cc1ccc(Cl)cc1 (gas phase, 298.15 K, ±2 kJ/mol)**

bond: radicals formed; enthalpy of homolysis (kJ/mol)
- C-H: CC(=O)OC(=O)Cc1c[c]c(Cl)cc1 + [H] (hydrogen atom); 479
- C-H: CC(=O)OC(=O)Cc1[c]cc(Cl)cc1 + [H] (hydrogen atom); 473
- C-C: [CH2]C(=O)OC(C)=O + Clc1cc[c]cc1; 415
- C-H: [CH2]C(=O)OC(=O)Cc1ccc(Cl)cc1 + [H] (hydrogen atom); 413
- C-Cl: CC(=O)OC(=O)Cc1cc[c]cc1 + [Cl] (chlorine atom); 406
- C-C: [CH3] (methyl radical) + O=[C]OC(=O)Cc1ccc(Cl)cc1; 386
- C-O: C[C]=O (acetyl radical) + [O]C(=O)Cc1ccc(Cl)cc1; 381
- C-O: CC([O])=O + O=[C]Cc1ccc(Cl)cc1; 379
- C-H: CC(=O)OC(=O)[CH]c1ccc(Cl)cc1 + [H] (hydrogen atom); 355
- C-C: CC(=O)O[C]=O + [CH2]c1ccc(Cl)cc1; 324